## Bond dissociation enthalpy by substituent (calculated, gas phase, 298.15 K, machine-learned potential, ±0.5 kcal/mol)

{"substituent": "ethyl", "molecule": "CCCc1cccc(ON=O)c1", "product": "CCCc1c[c]cc(ON=O)c1 + [H]", "bond_dissociation_enthalpy_kcal_per_mol": 112.8}
{"substituent": "methyl", "molecule": "CCc1cccc(ON=O)c1", "product": "CCc1c[c]cc(ON=O)c1 + [H]", "bond_dissociation_enthalpy_kcal_per_mol": 112.8}
{"substituent": "isopropyl", "molecule": "CC(C)Cc1cccc(ON=O)c1", "product": "CC(C)Cc1c[c]cc(ON=O)c1 + [H]", "bond_dissociation_enthalpy_kcal_per_mol": 112.8}
{"substituent": "H", "molecule": "Cc1cccc(ON=O)c1", "product": "Cc1c[c]cc(ON=O)c1 + [H]", "bond_dissociation_enthalpy_kcal_per_mol": 112.8}
{"substituent": "acetoxy", "molecule": "CC(=O)OCc1cccc(ON=O)c1", "product": "CC(=O)OCc1c[c]cc(ON=O)c1 + [H]", "bond_dissociation_enthalpy_kcal_per_mol": 113.0}
{"substituent": "fluoro", "molecule": "O=NOc1cccc(CF)c1", "product": "O=NOc1c[c]cc(CF)c1 + [H]", "bond_dissociation_enthalpy_kcal_per_mol": 113.0}
{"substituent": "carbamoyl", "molecule": "NC(=O)Cc1cccc(ON=O)c1", "product": "NC(=O)Cc1c[c]cc(ON=O)c1 + [H]", "bond_dissociation_enthalpy_kcal_per_mol": 113.1}
{"substituent": "trifluoromethyl", "molecule": "O=NOc1cccc(CC(F)(F)F)c1", "product": "O=NOc1c[c]cc(CC(F)(F)F)c1 + [H]", "bond_dissociation_enthalpy_kcal_per_mol": 113.2}

{"substituent": "H", "molecule": "C=Cc1cccnc1", "product": "C=Cc1c[c]cnc1 + [H]", "bond_dissociation_enthalpy_kcal_per_mol": 113.0}
{"substituent": "tert-butyl", "molecule": "C=Cc1cccnc1C(C)(C)C", "product": "C=Cc1c[c]cnc1C(C)(C)C + [H]", "bond_dissociation_enthalpy_kcal_per_mol": 113.2}
{"substituent": "acetyl", "molecule": "C=Cc1cccnc1C(C)=O", "product": "C=Cc1c[c]cnc1C(C)=O + [H]", "bond_dissociation_enthalpy_kcal_per_mol": 113.2}
{"substituent": "methyl", "molecule": "C=Cc1cccnc1C", "product": "C=Cc1c[c]cnc1C + [H]", "bond_dissociation_enthalpy_kcal_per_mol": 113.3}
{"substituent": "ethynyl", "molecule": "C#Cc1ncccc1C=C", "product": "C#Cc1nc[c]cc1C=C + [H]", "bond_dissociation_enthalpy_kcal_per_mol": 113.4}
{"substituent": "carbamoyl", "molecule": "C=Cc1cccnc1C(N)=O", "product": "C=Cc1c[c]cnc1C(N)=O + [H]", "bond_dissociation_enthalpy_kcal_per_mol": 113.5}
{"substituent": "cyclopropyl", "molecule": "C=Cc1cccnc1C1CC1", "product": "C=Cc1c[c]cnc1C1CC1 + [H]", "bond_dissociation_enthalpy_kcal_per_mol": 113.5}
{"substituent": "hydroxymethyl", "molecule": "C=Cc1cccnc1CO", "product": "C=Cc1c[c]cnc1CO + [H]", "bond_dissociation_enthalpy_kcal_per_mol": 113.9}
{"substituent": "mercapto", "molecule": "C=Cc1cccnc1S", "product": "C=Cc1c[c]cnc1S + [H]", "bond_dissociation_enthalpy_kcal_per_mol": 113.9}
{"substituent": "chloro", "molecule": "C=Cc1cccnc1Cl", "product": "C=Cc1c[c]cnc1Cl + [H]", "bond_dissociation_enthalpy_kcal_per_mol": 114.0}
{"substituent": "amino", "molecule": "C=Cc1cccnc1N", "product": "C=Cc1c[c]cnc1N + [H]", "bond_dissociation_enthalpy_kcal_per_mol": 114.3}
{"substituent": "methoxy", "molecule": "C=Cc1cccnc1OC", "product": "C=Cc1c[c]cnc1OC + [H]", "bond_dissociation_enthalpy_kcal_per_mol": 114.4}

{"substituent": "tert-butyl", "molecule": "CC(C)(C)c1ccccc1N", "product": "CC(C)(C)c1ccc[c]c1N + [H]", "bond_dissociation_enthalpy_kcal_per_mol": 112.5}
{"substituent": "ethyl", "molecule": "CCc1ccccc1N", "product": "CCc1ccc[c]c1N + [H]", "bond_dissociation_enthalpy_kcal_per_mol": 112.9}
{"substituent": "amino", "molecule": "Nc1ccccc1N", "product": "Nc1[c]cccc1N + [H]", "bond_dissociation_enthalpy_kcal_per_mol": 112.9}
{"substituent": "methyl", "molecule": "Cc1ccccc1N", "product": "Cc1ccc[c]c1N + [H]", "bond_dissociation_enthalpy_kcal_per_mol": 113.0}
{"substituent": "acetamido", "molecule": "CC(=O)Nc1ccccc1N", "product": "CC(=O)Nc1ccc[c]c1N + [H]", "bond_dissociation_enthalpy_kcal_per_mol": 113.1}
{"substituent": "hydroxy", "molecule": "Nc1ccccc1O", "product": "Nc1[c]cccc1O + [H]", "bond_dissociation_enthalpy_kcal_per_mol": 113.1}
{"substituent": "H", "molecule": "Nc1ccccc1", "product": "Nc1[c]cccc1 + [H]", "bond_dissociation_enthalpy_kcal_per_mol": 113.2}
{"substituent": "chloro", "molecule": "Nc1ccccc1Cl", "product": "Nc1[c]cccc1Cl + [H]", "bond_dissociation_enthalpy_kcal_per_mol": 113.2}
{"substituent": "carbamoyl", "molecule": "NC(=O)c1ccccc1N", "product": "NC(=O)c1ccc[c]c1N + [H]", "bond_dissociation_enthalpy_kcal_per_mol": 113.4}
{"substituent": "methylsulfonyl", "molecule": "CS(=O)(=O)c1ccccc1N", "product": "CS(=O)(=O)c1ccc[c]c1N + [H]", "bond_dissociation_enthalpy_kcal_per_mol": 113.5}
{"substituent": "trifluoromethyl", "molecule": "Nc1ccccc1C(F)(F)F", "product": "Nc1[c]cccc1C(F)(F)F + [H]", "bond_dissociation_enthalpy_kcal_per_mol": 113.6}
{"substituent": "cyano", "molecule": "N#Cc1ccccc1N", "product": "N#Cc1ccc[c]c1N + [H]", "bond_dissociation_enthalpy_kcal_per_mol": 113.8}